## Deprotonation enthalpies (calculated, gas phase, 298.15 K, ±0.02 eV)

### CC(=O)CC(=O)C[N+](=O)[O-]

ion formed: atom, deprotonation enthalpy (eV)
CC(=O)CC(=O)[CH-][N+](=O)[O-]: C, 14.117
CC(=O)[CH-]C(=O)C[N+](=O)[O-]: C, 14.124
[CH2-]C(=O)CC(=O)C[N+](=O)[O-]: C, 15.106

### CC(CCCN)Cc1ccccc1

CC(CCC[NH-])Cc1ccccc1: N, 16.999

### Cc1nc(CN)c[nH]1

Cc1nc(CN)c[n-]1: N, 15.084
Cc1nc(C[NH-])c[nH]1: N, 17.390

### CN(C)CC(O)CCO

CN(C)CC(O)CC[O-]: O, 15.660
CN(C)CC([O-])CCO: O, 15.677

### O=CC=CC(O)C(F)(F)F

O=CC=CC([O-])C(F)(F)F: O, 15.033

### C#CCNS(=O)(=O)c1cccc(Cl)c1

C#CC[N-]S(=O)(=O)c1cccc(Cl)c1: N, 14.555
[C-]#CCNS(=O)(=O)c1cccc(Cl)c1: C, 15.662